# Calculated conformers (gas phase, atoms numbered as in the SMILES, hydrogens last, ±0.4 kJ/mol)

## CC(=O)C[C@H](C)C(=O)O

| conformer | shape | ΔE (kJ/mol) |
| --- | --- | --- |
| 1 | C1-C2-C4-C5 -162°; C2-C4-C5-C6 -175°; C4-C5-C7-O8 19°; C5-C7-O9-H19 -179° | 0.00 |
| 2 | C1-C2-C4-C5 -153°; C2-C4-C5-C6 -175°; C4-C5-C7-O8 11°; C5-C7-O9-H19 -180° | 0.18 |
| 3 | C1-C2-C4-C5 170°; C2-C4-C5-C6 -72°; C4-C5-C7-O8 9°; C5-C7-O9-H19 -179° | 3.96 |
| 4 | C1-C2-C4-C5 173°; C2-C4-C5-C6 -159°; C4-C5-C7-O8 109°; C5-C7-O9-H19 4°; hydrogen bond O9-H···O3 1.82 Å | 6.28 |
| 5 | C1-C2-C4-C5 -177°; C2-C4-C5-C6 71°; C4-C5-C7-O8 147°; C5-C7-O9-H19 -179° | 6.41 |

## CC(=O)C[C@H](C=O)C(=O)O

| conformer | shape | ΔE (kJ/mol) |
| --- | --- | --- |
| 1 | C1-C2-C4-C5 -163°; C2-C4-C5-C6 -167°; C4-C5-C6-O7 7°; C4-C5-C8-O9 9°; C5-C8-O10-H18 -179° | 0.00 |
| 2 | C1-C2-C4-C5 158°; C2-C4-C5-C6 -70°; C4-C5-C6-O7 -1°; C4-C5-C8-O9 -1°; C5-C8-O10-H18 -180° | 0.32 |
| 3 | C1-C2-C4-C5 -176°; C2-C4-C5-C6 65°; C4-C5-C6-O7 31°; C4-C5-C8-O9 156°; C5-C8-O10-H18 -179° | 0.60 |
| 4 | C1-C2-C4-C5 167°; C2-C4-C5-C6 -156°; C4-C5-C6-O7 14°; C4-C5-C8-O9 111°; C5-C8-O10-H18 3°; hydrogen bond O10-H···O3 1.80 Å | 3.72 |

## CC(=O)C[C@H](CC#N)C(=O)O

| conformer | shape | ΔE (kJ/mol) |
| --- | --- | --- |
| 1 | C1-C2-C4-C5 -173°; C2-C4-C5-C6 67°; C4-C5-C6-C7 55°; C4-C5-C9-O10 146°; C5-C9-O11-H20 -179° | 0.00 |
| 2 | C1-C2-C4-C5 -178°; C2-C4-C5-C6 66°; C4-C5-C6-C7 54°; C4-C5-C9-O10 -34°; C5-C9-O11-H20 179° | 1.05 |
| 3 | C1-C2-C4-C5 169°; C2-C4-C5-C6 -66°; C4-C5-C6-C7 -51°; C4-C5-C9-O10 133°; C5-C9-O11-H20 -178° | 2.78 |
| 4 | C1-C2-C4-C5 -173°; C2-C4-C5-C6 -177°; C4-C5-C6-C7 60°; C4-C5-C9-O10 25°; C5-C9-O11-H20 -179° | 2.95 |
| 5 | C1-C2-C4-C5 177°; C2-C4-C5-C6 -70°; C4-C5-C6-C7 175°; C4-C5-C9-O10 95°; C5-C9-O11-H20 178° | 8.59 |

## CC(=O)C[C@H](CCF)C(=O)O

| conformer | shape | ΔE (kJ/mol) |
| --- | --- | --- |
| 1 | C1-C2-C4-C5 158°; C2-C4-C5-C6 -62°; C4-C5-C6-C7 -51°; C5-C6-C7-F8 74°; C4-C5-C9-O10 122° | 0.00 |
| 2 | C1-C2-C4-C5 172°; C2-C4-C5-C6 -159°; C4-C5-C6-C7 170°; C5-C6-C7-F8 -62°; C4-C5-C9-O10 106°; hydrogen bond O11-H···O3 1.82 Å | 1.03 |
| 3 | C1-C2-C4-C5 177°; C2-C4-C5-C6 67°; C4-C5-C6-C7 151°; C5-C6-C7-F8 -61°; C4-C5-C9-O10 -30° | 3.11 |
| 4 | C1-C2-C4-C5 169°; C2-C4-C5-C6 -71°; C4-C5-C6-C7 176°; C5-C6-C7-F8 -60°; C4-C5-C9-O10 103° | 3.90 |
| 5 | C1-C2-C4-C5 -171°; C2-C4-C5-C6 -170°; C4-C5-C6-C7 -63°; C5-C6-C7-F8 -179°; C4-C5-C9-O10 21° | 4.09 |

## CC(=O)C[C@H](Cc1ccc([N+](=O)[O-])cc1)C(=O)O

| conformer | shape | ΔE (kJ/mol) |
| --- | --- | --- |
| 1 | C1-C2-C4-C5 171°; C2-C4-C5-C6 -72°; C4-C5-C6-C7 166°; C5-C6-C7-C8 -78°; C9-C10-N11-O12 -177° | 0.00 |
| 2 | C1-C2-C4-C5 -166°; C2-C4-C5-C6 -175°; C4-C5-C6-C7 63°; C5-C6-C7-C8 70°; C9-C10-N11-O12 -180° | 0.33 |
| 3 | C1-C2-C4-C5 167°; C2-C4-C5-C6 -62°; C4-C5-C6-C7 -51°; C5-C6-C7-C8 -78°; C9-C10-N11-O12 -1° | 1.94 |
| 4 | C1-C2-C4-C5 166°; C2-C4-C5-C6 66°; C4-C5-C6-C7 51°; C5-C6-C7-C8 -103°; C9-C10-N11-O12 179° | 2.57 |